## Reaction enthalpies from bond strengths (calculated, gas phase, 298.15 K, bond dissociation enthalpies in kJ/mol, machine-learned potential, ±2 kJ/mol)

O=P(O)(O)OCC(O)O + [H][H] (hydrogen) -> CC(O)O + O=P(O)(O)O (phosphoric acid)
Broken: C-O in O=P(O)(O)OCC(O)O 411.3, H-H in [H][H] (hydrogen) 435.4
Formed: C-H in CC(O)O 432.1, O-H in O=P(O)(O)O (phosphoric acid) 479.8
ΔH = 846.7 - 911.9 = -65.2 kJ/mol

CC(C)(C#N)CC#N + C (methane) -> CCC#N + CC(C)C#N
Broken: C-C in CC(C)(C#N)CC#N 299.6, C-H in C (methane) 438.0
Formed: C-C in CCC#N 350.1, C-H in CC(C)C#N 375.3
ΔH = 737.6 - 725.4 = 12.2 kJ/mol